Calculated geometry (gas phase, Å, at the energy minimum):

39
C17H15NO4S2
S 2.032 -1.154 -1.454
C 0.257 -1.163 -1.719
C -0.657 1.180 4.214
O 2.247 -0.431 -0.248
C 1.860 2.059 0.949
H -3.514 0.453 2.566
H -0.419 -4.291 -3.007
C -1.961 0.809 4.024
H 1.888 1.956 4.337
C 0.567 1.662 0.720
H -3.580 -1.172 -2.330
N 2.679 -0.291 -2.665
C -0.522 -0.012 -1.445
C 2.341 2.184 2.265
H -2.237 -3.186 -2.789
C -2.480 0.729 2.716
C -2.513 -1.170 -2.156
C -1.691 1.008 1.628
H 2.659 -0.776 -3.550
C 1.524 1.884 3.321
H -2.594 0.584 4.871
C 0.183 1.477 3.113
H 3.362 2.496 2.429
H -2.121 0.966 0.642
H 2.509 2.252 0.109
O 1.205 1.937 -1.795
C -0.371 -2.321 -2.220
S 0.062 1.638 -0.973
C -0.332 1.377 1.791
H 2.329 0.662 -2.686
O -1.086 2.491 -1.077
O 2.526 -2.480 -1.602
H 0.764 -4.086 -1.707
C 0.318 -3.616 -2.578
C -1.757 -2.293 -2.415
H -2.458 0.878 -1.512
H 1.118 -3.472 -3.298
H -0.245 1.257 5.212
C -1.892 -0.025 -1.681

Structure: Cc1cccc(S(=O)(=O)c2cccc3ccccc23)c1S(N)(=O)=O

30
C14H15N
H 0.088 -1.105 -2.297
H -0.113 1.277 -2.456
H 1.007 0.732 0.045
C -3.077 1.177 0.010
H -3.353 3.253 -0.471
C 0.136 -1.724 1.091
C 0.709 -1.373 -0.255
H 1.319 -2.215 -0.601
C 2.363 0.071 -1.371
C 1.630 -0.152 -0.123
N 2.935 0.232 -2.363
H -1.018 -2.061 -1.325
C -1.696 2.395 -1.535
C -0.389 -1.168 -1.318
H -1.451 3.309 -2.057
H 3.137 -1.244 0.948
C -2.765 2.363 -0.646
C 0.598 -1.258 2.252
C -1.239 0.054 -1.099
C 2.582 -0.311 1.065
H 3.307 0.502 1.077
H 2.418 -0.658 3.184
H 0.107 -1.552 3.171
C -0.941 1.248 -1.759
H -2.575 -0.886 0.294
H -0.705 -2.409 1.092
C 1.780 -0.340 2.359
H 1.438 0.669 2.610
C -2.320 0.034 -0.216
H -3.912 1.141 0.695

Structure: N#C[C@@H]1CCC=C[C@H]1Cc1ccccc1